**Calculated effects of one substituent (isolated molecules, 298.15 K, ±0.02 eV)**

Bond dissociation enthalpy:

substituent: molecule, product, bond dissociation enthalpy (eV)
- carboxy: O=CCCC(=O)C(=O)O, O=CC[CH]C(=O)C(=O)O + [H], 4.005
- 4-(trifluoromethyl)phenyl: O=CCCC(=O)c1ccc(C(F)(F)F)cc1, O=CC[CH]C(=O)c1ccc(C(F)(F)F)cc1 + [H], 4.034
- 4-chlorophenyl: O=CCCC(=O)c1ccc(Cl)cc1, O=CC[CH]C(=O)c1ccc(Cl)cc1 + [H], 4.037
- 4-methylphenyl: Cc1ccc(C(=O)CCC=O)cc1, Cc1ccc(C(=O)[CH]CC=O)cc1 + [H], 4.039
- cyclopropyl: O=CCCC(=O)C1CC1, O=CC[CH]C(=O)C1CC1 + [H], 4.054
- oxiranyl: O=CCCC(=O)C1CO1, O=CC[CH]C(=O)C1CO1 + [H], 4.072
- bromo: O=CCCC(=O)Br, O=CC[CH]C(=O)Br + [H], 4.089
- trifluoromethoxy: O=CCCC(=O)OC(F)(F)F, O=CC[CH]C(=O)OC(F)(F)F + [H], 4.128

- phenyl: CC(=O)Nc1ccc(-c2ccccc2)[nH]1, CC(=O)Nc1c[c]c(-c2ccccc2)[nH]1 + [H], 5.166
- amino: CC(=O)Nc1ccc(N)[nH]1, CC(=O)Nc1c[c]c(N)[nH]1 + [H], 5.188
- ethynyl: C#Cc1ccc(NC(C)=O)[nH]1, C#Cc1[c]cc(NC(C)=O)[nH]1 + [H], 5.212
- hydroxy: CC(=O)Nc1ccc(O)[nH]1, CC(=O)Nc1c[c]c(O)[nH]1 + [H], 5.219
- acetoxy: CC(=O)Nc1ccc(OC(C)=O)[nH]1, CC(=O)Nc1c[c]c(OC(C)=O)[nH]1 + [H], 5.225
- trifluoromethyl: CC(=O)Nc1ccc(C(F)(F)F)[nH]1, CC(=O)Nc1c[c]c(C(F)(F)F)[nH]1 + [H], 5.233
- bromo: CC(=O)Nc1ccc(Br)[nH]1, CC(=O)Nc1c[c]c(Br)[nH]1 + [H], 5.233
- fluoro: CC(=O)Nc1ccc(F)[nH]1, CC(=O)Nc1c[c]c(F)[nH]1 + [H], 5.263

Hydrolysis of the C(=O)-N bond with O:

substituent: molecule, product, reaction enthalpy (eV)
- bromo: C#CC(Br)NC(=O)c1ccccc1, C#CC(N)Br + O=C(O)c1ccccc1, 0.047
- methylsulfonyl: C#CC(NC(=O)c1ccccc1)S(C)(=O)=O, C#CC(N)S(C)(=O)=O + O=C(O)c1ccccc1, 0.111
- trifluoromethyl: C#CC(NC(=O)c1ccccc1)C(F)(F)F, C#CC(N)C(F)(F)F + O=C(O)c1ccccc1, 0.116
- hydroxymethyl: C#CC(CO)NC(=O)c1ccccc1, C#CC(N)CO + O=C(O)c1ccccc1, 0.139
- dimethylamino: C#CC(NC(=O)c1ccccc1)N(C)C, C#CC(N)N(C)C + O=C(O)c1ccccc1, 0.180
- phenyl: C#CC(NC(=O)c1ccccc1)c1ccccc1, C#CC(N)c1ccccc1 + O=C(O)c1ccccc1, 0.187
- ethyl: C#CC(CC)NC(=O)c1ccccc1, C#CC(N)CC + O=C(O)c1ccccc1, 0.193
- aminomethyl: C#CC(CN)NC(=O)c1ccccc1, C#CC(N)CN + O=C(O)c1ccccc1, 0.195